Interaction energies (computed, isolated molecules, molecules kept rigid in the shapes that they have in contact, zero with the same shapes far apart, ±0.1 kcal/mol)

C=C(C)/C=C/C and C#C, C···C:

{"distance_angstrom": 3.28, "energy_kcal_per_mol": -1.3}
{"distance_angstrom": 3.48, "energy_kcal_per_mol": -2.3}
{"distance_angstrom": 3.68, "energy_kcal_per_mol": -2.5}
{"distance_angstrom": 3.88, "energy_kcal_per_mol": -2.4}
{"distance_angstrom": 4.08, "energy_kcal_per_mol": -2.1}
{"distance_angstrom": 4.38, "energy_kcal_per_mol": -1.6}
{"distance_angstrom": 4.68, "energy_kcal_per_mol": -1.2}
{"distance_angstrom": 5.18, "energy_kcal_per_mol": -0.7}
{"distance_angstrom": 5.68, "energy_kcal_per_mol": -0.4}
{"distance_angstrom": 6.68, "energy_kcal_per_mol": -0.2}
{"distance_angstrom": 7.68, "energy_kcal_per_mol": -0.1}
{"distance_angstrom": 9.68, "energy_kcal_per_mol": 0.0}

S=C=NCCCl and CCO, S···H:

{"distance_angstrom": 2.40, "energy_kcal_per_mol": -4.9}
{"distance_angstrom": 2.60, "energy_kcal_per_mol": -6.5}
{"distance_angstrom": 2.80, "energy_kcal_per_mol": -6.9}
{"distance_angstrom": 3.00, "energy_kcal_per_mol": -6.6}
{"distance_angstrom": 3.20, "energy_kcal_per_mol": -6.1}
{"distance_angstrom": 3.50, "energy_kcal_per_mol": -5.2}
{"distance_angstrom": 3.80, "energy_kcal_per_mol": -4.3}
{"distance_angstrom": 4.30, "energy_kcal_per_mol": -3.0}
{"distance_angstrom": 4.80, "energy_kcal_per_mol": -2.0}
{"distance_angstrom": 5.80, "energy_kcal_per_mol": -0.9}
{"distance_angstrom": 6.80, "energy_kcal_per_mol": -0.5}
{"distance_angstrom": 8.80, "energy_kcal_per_mol": -0.2}

CSC(=O)CF and ClC(Cl)Cl, S···Cl:

{"distance_angstrom": 3.60, "energy_kcal_per_mol": -1.9}
{"distance_angstrom": 3.80, "energy_kcal_per_mol": -5.0}
{"distance_angstrom": 4.00, "energy_kcal_per_mol": -5.7}
{"distance_angstrom": 4.20, "energy_kcal_per_mol": -5.4}
{"distance_angstrom": 4.40, "energy_kcal_per_mol": -4.6}
{"distance_angstrom": 4.70, "energy_kcal_per_mol": -3.5}
{"distance_angstrom": 5.00, "energy_kcal_per_mol": -2.5}
{"distance_angstrom": 5.50, "energy_kcal_per_mol": -1.5}
{"distance_angstrom": 6.00, "energy_kcal_per_mol": -0.9}
{"distance_angstrom": 7.00, "energy_kcal_per_mol": -0.4}
{"distance_angstrom": 8.00, "energy_kcal_per_mol": -0.2}
{"distance_angstrom": 10.00, "energy_kcal_per_mol": -0.1}

COCOCF and N#Cc1ccccc1, C···C:

{"distance_angstrom": 2.92, "energy_kcal_per_mol": -2.6}
{"distance_angstrom": 3.12, "energy_kcal_per_mol": -5.1}
{"distance_angstrom": 3.32, "energy_kcal_per_mol": -5.7}
{"distance_angstrom": 3.52, "energy_kcal_per_mol": -5.4}
{"distance_angstrom": 3.72, "energy_kcal_per_mol": -4.7}
{"distance_angstrom": 4.02, "energy_kcal_per_mol": -3.7}
{"distance_angstrom": 4.32, "energy_kcal_per_mol": -2.7}
{"distance_angstrom": 4.82, "energy_kcal_per_mol": -1.6}
{"distance_angstrom": 5.32, "energy_kcal_per_mol": -1.0}
{"distance_angstrom": 6.32, "energy_kcal_per_mol": -0.4}
{"distance_angstrom": 7.32, "energy_kcal_per_mol": -0.2}
{"distance_angstrom": 9.32, "energy_kcal_per_mol": -0.1}

Fc1cncs1 and Fc1ccccc1, S···C:

{"distance_angstrom": 3.38, "energy_kcal_per_mol": -2.1}
{"distance_angstrom": 3.58, "energy_kcal_per_mol": -3.7}
{"distance_angstrom": 3.78, "energy_kcal_per_mol": -4.1}
{"distance_angstrom": 3.98, "energy_kcal_per_mol": -3.8}
{"distance_angstrom": 4.18, "energy_kcal_per_mol": -3.4}
{"distance_angstrom": 4.48, "energy_kcal_per_mol": -2.6}
{"distance_angstrom": 4.78, "energy_kcal_per_mol": -1.9}
{"distance_angstrom": 5.28, "energy_kcal_per_mol": -1.1}
{"distance_angstrom": 5.78, "energy_kcal_per_mol": -0.6}
{"distance_angstrom": 6.78, "energy_kcal_per_mol": -0.3}
{"distance_angstrom": 7.78, "energy_kcal_per_mol": -0.1}
{"distance_angstrom": 9.78, "energy_kcal_per_mol": 0.0}

N#Cc1ccccc1 and CC(C)(C)C, C···C:

{"distance_angstrom": 3.56, "energy_kcal_per_mol": -1.6}
{"distance_angstrom": 3.76, "energy_kcal_per_mol": -2.8}
{"distance_angstrom": 3.96, "energy_kcal_per_mol": -3.0}
{"distance_angstrom": 4.16, "energy_kcal_per_mol": -2.9}
{"distance_angstrom": 4.36, "energy_kcal_per_mol": -2.5}
{"distance_angstrom": 4.66, "energy_kcal_per_mol": -2.0}
{"distance_angstrom": 4.96, "energy_kcal_per_mol": -1.5}
{"distance_angstrom": 5.46, "energy_kcal_per_mol": -0.9}
{"distance_angstrom": 5.96, "energy_kcal_per_mol": -0.6}
{"distance_angstrom": 6.96, "energy_kcal_per_mol": -0.2}
{"distance_angstrom": 7.96, "energy_kcal_per_mol": -0.1}
{"distance_angstrom": 9.96, "energy_kcal_per_mol": 0.0}